**Calculated effects of one substituent (isolated molecules, 298.15 K, from a machine-learned potential, ±1.9 kJ/mol)**

Bond dissociation enthalpy:

{"substituent": "2-furyl", "molecule": "N#CCCc1ccco1", "product": "[CH2]C#N + [CH2]c1ccco1", "bond_dissociation_enthalpy_kj_per_mol": 284}
{"substituent": "4-fluorophenyl", "molecule": "N#CCCc1ccc(F)cc1", "product": "[CH2]C#N + [CH2]c1ccc(F)cc1", "bond_dissociation_enthalpy_kj_per_mol": 297}
{"substituent": "propynyl", "molecule": "CC#CCCC#N", "product": "[CH2]C#CC + [CH2]C#N", "bond_dissociation_enthalpy_kj_per_mol": 299}
{"substituent": "azido", "molecule": "N#CCCN=[N+]=[N-]", "product": "[CH2]C#N + [CH2]N=[N+]=[N-]", "bond_dissociation_enthalpy_kj_per_mol": 307}
{"substituent": "cyano", "molecule": "N#CCCC#N", "product": "[CH2]C#N + [CH2]C#N", "bond_dissociation_enthalpy_kj_per_mol": 309}
{"substituent": "formyl", "molecule": "N#CCCC=O", "product": "[CH2]C#N + [CH2]C=O", "bond_dissociation_enthalpy_kj_per_mol": 318}
{"substituent": "dihydroxyboryl", "molecule": "N#CCCB(O)O", "product": "[CH2]C#N + [CH2]B(O)O", "bond_dissociation_enthalpy_kj_per_mol": 332}
{"substituent": "trimethylsilyl", "molecule": "C[Si](C)(C)CCC#N", "product": "[CH2][Si](C)(C)C + [CH2]C#N", "bond_dissociation_enthalpy_kj_per_mol": 337}
{"substituent": "dimethylphosphoryl", "molecule": "CP(C)(=O)CCC#N", "product": "[CH2]P(C)(C)=O + [CH2]C#N", "bond_dissociation_enthalpy_kj_per_mol": 347}
{"substituent": "fluoro", "molecule": "N#CCCF", "product": "[CH2]C#N + [CH2]F", "bond_dissociation_enthalpy_kj_per_mol": 351}
{"substituent": "sulfooxy", "molecule": "N#CCCOS(=O)(=O)O", "product": "[CH2]C#N + [CH2]OS(=O)(=O)O", "bond_dissociation_enthalpy_kj_per_mol": 353}
{"substituent": "difluoromethyl", "molecule": "N#CCCC(F)F", "product": "[CH2]C#N + [CH2]C(F)F", "bond_dissociation_enthalpy_kj_per_mol": 354}

{"substituent": "acetyl", "molecule": "CC(=O)CNC(=O)CN", "product": "CC(=O)CNC(=O)[CH]N + [H]", "bond_dissociation_enthalpy_kj_per_mol": 345}
{"substituent": "fluoromethyl", "molecule": "NCC(=O)NCCF", "product": "N[CH]C(=O)NCCF + [H]", "bond_dissociation_enthalpy_kj_per_mol": 347}
{"substituent": "phenoxy", "molecule": "NCC(=O)NCOc1ccccc1", "product": "N[CH]C(=O)NCOc1ccccc1 + [H]", "bond_dissociation_enthalpy_kj_per_mol": 347}
{"substituent": "4-(trifluoromethyl)phenyl", "molecule": "NCC(=O)NCc1ccc(C(F)(F)F)cc1", "product": "N[CH]C(=O)NCc1ccc(C(F)(F)F)cc1 + [H]", "bond_dissociation_enthalpy_kj_per_mol": 347}
{"substituent": "chloromethyl", "molecule": "NCC(=O)NCCCl", "product": "N[CH]C(=O)NCCCl + [H]", "bond_dissociation_enthalpy_kj_per_mol": 352}
{"substituent": "propargyl", "molecule": "C#CCCNC(=O)CN", "product": "C#CCCNC(=O)[CH]N + [H]", "bond_dissociation_enthalpy_kj_per_mol": 363}
{"substituent": "carboxy", "molecule": "NCC(=O)NCC(=O)O", "product": "N[CH]C(=O)NCC(=O)O + [H]", "bond_dissociation_enthalpy_kj_per_mol": 364}
{"substituent": "4-aminophenyl", "molecule": "NCC(=O)NCc1ccc(N)cc1", "product": "N[CH]C(=O)NCc1ccc(N)cc1 + [H]", "bond_dissociation_enthalpy_kj_per_mol": 365}
{"substituent": "methyl", "molecule": "CCNC(=O)CN", "product": "CCNC(=O)[CH]N + [H]", "bond_dissociation_enthalpy_kj_per_mol": 366}
{"substituent": "hydroxymethyl", "molecule": "NCC(=O)NCCO", "product": "N[CH]C(=O)NCCO + [H]", "bond_dissociation_enthalpy_kj_per_mol": 366}
{"substituent": "2-hydroxyethyl", "molecule": "NCC(=O)NCCCO", "product": "N[CH]C(=O)NCCCO + [H]", "bond_dissociation_enthalpy_kj_per_mol": 367}
{"substituent": "dimethylphosphino", "molecule": "CP(C)CNC(=O)CN", "product": "CP(C)CNC(=O)[CH]N + [H]", "bond_dissociation_enthalpy_kj_per_mol": 369}

Loss of hydrogen from the alcohol:

{"substituent": "methoxy", "molecule": "COC(O)CCl", "product": "COC(=O)CCl + [H][H]", "reaction_enthalpy_kj_per_mol": 24}
{"substituent": "methylthio", "molecule": "CSC(O)CCl", "product": "CSC(=O)CCl + [H][H]", "reaction_enthalpy_kj_per_mol": 48}
{"substituent": "bromo", "molecule": "OC(Br)CCl", "product": "O=C(Br)CCl + [H][H]", "reaction_enthalpy_kj_per_mol": 62}
{"substituent": "methyl", "molecule": "CC(O)CCl", "product": "CC(=O)CCl + [H][H]", "reaction_enthalpy_kj_per_mol": 75}
{"substituent": "4-nitrophenyl", "molecule": "O=[N+]([O-])c1ccc(C(O)CCl)cc1", "product": "O=C(CCl)c1ccc([N+](=O)[O-])cc1 + [H][H]", "reaction_enthalpy_kj_per_mol": 78}
{"substituent": "aminomethyl", "molecule": "NCC(O)CCl", "product": "NCC(=O)CCl + [H][H]", "reaction_enthalpy_kj_per_mol": 82}
{"substituent": "methoxymethyl", "molecule": "COCC(O)CCl", "product": "COCC(=O)CCl + [H][H]", "reaction_enthalpy_kj_per_mol": 87}
{"substituent": "H", "molecule": "OCCCl", "product": "O=CCCl + [H][H]", "reaction_enthalpy_kj_per_mol": 88}
{"substituent": "silyl", "molecule": "OC([SiH3])CCl", "product": "O=C([SiH3])CCl + [H][H]", "reaction_enthalpy_kj_per_mol": 89}
{"substituent": "chloromethyl", "molecule": "OC(CCl)CCl", "product": "O=C(CCl)CCl + [H][H]", "reaction_enthalpy_kj_per_mol": 89}